**Bond strengths, computed (gas phase, 298.15 K, from a machine-learned potential, ±0.5 kcal/mol)**

NCc1ccncc1CO:

| bond | radicals formed | bond dissociation enthalpy (kcal/mol) |
| --- | --- | --- |
| C-H | NCc1[c]cncc1CO + [H] (hydrogen atom) | 112.8 |
| O-H | NCc1ccncc1C[O] + [H] (hydrogen atom) | 108.0 |
| C-H | NCc1ccn[c]c1CO + [H] (hydrogen atom) | 107.7 |
| C-H | NCc1c[c]ncc1CO + [H] (hydrogen atom) | 107.3 |
| C-C | NCc1[c]cncc1 + [CH2]O | 102.6 |
| N-H | [NH]Cc1ccncc1CO + [H] (hydrogen atom) | 101.5 |
| C-C | [CH2]N + OCc1[c]ccnc1 | 98.9 |
| C-O | [CH2]c1cnccc1CN + [OH] (hydroxyl radical) | 84.9 |
| C-H | N[CH]c1ccncc1CO + [H] (hydrogen atom) | 81.5 |
| C-H | NCc1ccncc1[CH]O + [H] (hydrogen atom) | 80.4 |
| C-N | [NH2] (amino radical) + [CH2]c1ccncc1CO | 77.1 |

NCc1ccncc1F:

| bond | radicals formed | bond dissociation enthalpy (kcal/mol) |
| --- | --- | --- |
| C-F | NCc1[c]cncc1 + [F] (fluorine atom) | 125.5 |
| C-H | NCc1[c]cncc1F + [H] (hydrogen atom) | 113.0 |
| C-H | NCc1c[c]ncc1F + [H] (hydrogen atom) | 108.3 |
| C-H | NCc1ccn[c]c1F + [H] (hydrogen atom) | 108.1 |
| N-H | [NH]Cc1ccncc1F + [H] (hydrogen atom) | 99.8 |
| C-C | [CH2]N + Fc1[c]ccnc1 | 98.0 |
| C-H | N[CH]c1ccncc1F + [H] (hydrogen atom) | 79.2 |
| C-N | [NH2] (amino radical) + [CH2]c1ccncc1F | 74.1 |

NCc1ccncc1N:

| bond | radicals formed | bond dissociation enthalpy (kcal/mol) |
| --- | --- | --- |
| C-H | NCc1[c]cncc1N + [H] (hydrogen atom) | 112.6 |
| C-H | NCc1c[c]ncc1N + [H] (hydrogen atom) | 108.2 |
| C-N | NCc1[c]cncc1 + [NH2] (amino radical) | 107.0 |
| C-H | NCc1ccn[c]c1N + [H] (hydrogen atom) | 106.5 |
| N-H | [NH]Cc1ccncc1N + [H] (hydrogen atom) | 101.5 |
| C-C | [CH2]N + Nc1[c]ccnc1 | 98.7 |
| N-H | [NH]c1cnccc1CN + [H] (hydrogen atom) | 92.3 |
| C-H | N[CH]c1ccncc1N + [H] (hydrogen atom) | 82.9 |
| C-N | [NH2] (amino radical) + [CH2]c1ccncc1N | 76.1 |